A relaxed molecule, calculated positions (Å). Atoms in no particular order

atom x y z
C1 0.114 -0.570 -0.148
C2 0.913 0.473 -0.443
C3 -3.025 1.079 1.185
H4 -4.375 0.301 2.663
C5 -3.474 0.126 2.094
O6 2.747 -0.569 -1.617
C7 -1.606 -1.282 1.517
H8 4.157 2.764 -2.139
H9 4.649 1.131 -1.605
H10 0.801 -2.532 0.343
H11 3.745 1.326 -3.114
H12 -3.102 -1.801 2.960
H13 -1.062 -2.206 1.654
C14 2.174 0.411 -1.201
O15 2.654 1.660 -1.381
C16 3.883 1.716 -2.109
C17 -1.132 -0.324 0.616
H18 -0.514 -2.494 -0.823
H19 -1.540 1.591 -0.269
H20 0.645 1.462 -0.102
C21 -1.866 0.855 0.454
H22 1.144 -2.055 -1.310
C23 -2.761 -1.055 2.257
C24 0.405 -1.994 -0.521
H25 -3.582 1.992 1.037

Bonds of each atom but hydrogen, with their lengths:
C1: C2 1.347, C17 1.482, C24 1.501
C2: C1 1.347, C14 1.473, H20 1.080
C3: C5 1.391, C21 1.388, H25 1.080
C5: C3 1.391, H4 1.080, C23 1.389
O6: C14 1.209
C7: H13 1.081, C17 1.398, C23 1.390
C14: C2 1.473, O6 1.209, O15 1.350
O15: C14 1.350, C16 1.430
C16: H8 1.084, H9 1.088, H11 1.087, O15 1.430
C17: C1 1.482, C7 1.398, C21 1.398
C21: C3 1.388, C17 1.398, H19 1.082
C23: C5 1.389, C7 1.390, H12 1.080
C24: C1 1.501, H10 1.092, H18 1.089, H22 1.083

Double bonds: C1=C2, O6=C14
Aromatic bonds: C3:C5, C3:C21, C5:C23, C7:C17, C7:C23, C17:C21

C2=C1 E: C14 and C17 on opposite sides

SMILES: COC(=O)/C=C(\C)c1ccccc1

Atoms in the order of the SMILES: C16, O15, C14, O6, C2, C1, C24, C17, C21, C3, C5, C23, C7